Bond lengths and angles (calculated, gas phase, atoms numbered as in the SMILES, hydrogens last)

**CC(=O)C[Si](C)(C)Oc1nnsn1**

bond,length (Å)
C1-C2,1.505
C2=O3,1.214
C2-C4,1.506
C4-Si5,1.872
Si5-C6,1.851
Si5-C7,1.846
Si5-O8,1.693
O8-C9,1.316
C9:N10,1.375
N10:N11,1.294
N11:S12,1.651
S12:N13,1.615
N13:C9,1.318

angle,value (degrees)
C1-C2-O3,122.1
C1-C2-C4,116.9
O3-C2-C4,121.0
C2-C4-Si5,111.9
C4-Si5-C6,110.5
C4-Si5-C7,111.6
C4-Si5-O8,101.0
C6-Si5-C7,113.6
C6-Si5-O8,109.5
C7-Si5-O8,109.9
Si5-O8-C9,126.6
O8-C9-N10,120.7
O8-C9-N13,121.8
N10-C9-N13,117.5

**CC(=O)C[Si](C)(C)c1cc2ccccc2nn1**

bond,length (Å)
C1-C2,1.506
C2=O3,1.216
C2-C4,1.501
C4-Si5,1.890
Si5-C6,1.859
Si5-C7,1.860
Si5-C8,1.880
C8:C9,1.376
C9:C10,1.405
C10:C11,1.417
C11:C12,1.369
C12:C13,1.417
C13:C14,1.369
C14:C15,1.416
C15:N16,1.366
N16:N17,1.298
N17:C8,1.378
C15:C10,1.411

angle,value (degrees)
C1-C2-O3,121.7
C1-C2-C4,116.8
O3-C2-C4,121.4
C2-C4-Si5,110.0
C4-Si5-C6,109.5
C4-Si5-C7,109.5
C4-Si5-C8,106.8
C6-Si5-C7,112.6
C6-Si5-C8,109.2
C7-Si5-C8,109.0
Si5-C8-C9,125.2
Si5-C8-N17,113.2
C9-C8-N17,121.5
C8-C9-C10,118.8

**CC(=O)C[Si](C)(C)c1cnns1**

bond,length (Å)
C1-C2,1.506
C2=O3,1.215
C2-C4,1.504
C4-Si5,1.887
Si5-C6,1.854
Si5-C7,1.860
Si5-C8,1.872
C8:C9,1.378
C9:N10,1.365
N10:N11,1.286
N11:S12,1.684
S12:C8,1.692

angle,value (degrees)
C1-C2-O3,121.9
C1-C2-C4,116.9
O3-C2-C4,121.1
C2-C4-Si5,110.6
C4-Si5-C6,109.8
C4-Si5-C7,109.5
C4-Si5-C8,107.5
C6-Si5-C7,112.8
C6-Si5-C8,109.1
C7-Si5-C8,108.0
Si5-C8-C9,128.5
Si5-C8-S12,125.8
C9-C8-S12,105.7
C8-C9-N10,115.6

**CC(=O)C[Si](C)(C)c1ncsn1**

bond,length (Å)
C1-C2,1.507
C2=O3,1.214
C2-C4,1.502
C4-Si5,1.886
Si5-C6,1.851
Si5-C7,1.860
Si5-C8,1.888
C8:N9,1.380
N9:C10,1.308
C10:S11,1.702
S11:N12,1.649
N12:C8,1.322

angle,value (degrees)
C1-C2-O3,121.7
C1-C2-C4,116.8
O3-C2-C4,121.4
C2-C4-Si5,111.8
C4-Si5-C6,111.2
C4-Si5-C7,108.8
C4-Si5-C8,106.7
C6-Si5-C7,113.4
C6-Si5-C8,108.8
C7-Si5-C8,107.7
Si5-C8-N9,120.3
Si5-C8-N12,121.7
N9-C8-N12,118.0
C8-N9-C10,108.8

**CC(=O)C[Si@](C)(CC(F)(F)F)n1ccc2c(Cl)cccc21**

bond,length (Å)
C1-C2,1.504
C2=O3,1.214
C2-C4,1.509
C4-Si5,1.875
Si5-C6,1.846
Si5-C7,1.888
C7-C8,1.497
C8-F9,1.346
C8-F10,1.343
C8-F11,1.337
Si5-N12,1.755
N12:C13,1.394
C13:C14,1.361
C14:C15,1.430
C15:C16,1.397
C16-Cl17,1.729
C16:C18,1.381
C18:C19,1.403
C19:C20,1.385
C20:C21,1.397
C21:N12,1.391
C21:C15,1.411

angle,value (degrees)
C1-C2-O3,122.2
C1-C2-C4,117.0
O3-C2-C4,120.8
C2-C4-Si5,108.9
C4-Si5-C6,111.3
C4-Si5-C7,111.9
C4-Si5-N12,108.3
C6-Si5-C7,110.7
C6-Si5-N12,108.4
C7-Si5-N12,106.0
Si5-C7-C8,115.5
C7-C8-F9,111.8
C7-C8-F10,111.7
C7-C8-F11,112.7

**CC(=O)C[Si@](C)(CC(N)=O)c1nc2ccccc2[nH]1**

bond,length (Å)
C1-C2,1.504
C2=O3,1.221
C2-C4,1.495
C4-Si5,1.893
Si5-C6,1.854
Si5-C7,1.882
C7-C8,1.504
C8-N9,1.348
C8=O10,1.229
Si5-C11,1.861
C11:N12,1.323
N12:C13,1.382
C13:C14,1.399
C14:C15,1.382
C15:C16,1.409
C16:C17,1.383
C17:C18,1.396
C18:N19,1.371
N19:C11,1.372
C18:C13,1.406

angle,value (degrees)
C1-C2-O3,121.1
C1-C2-C4,117.2
O3-C2-C4,121.7
C2-C4-Si5,110.9
C4-Si5-C6,111.0
C4-Si5-C7,107.6
C4-Si5-C11,108.1
C6-Si5-C7,110.8
C6-Si5-C11,109.6
C7-Si5-C11,109.7
Si5-C7-C8,112.6
C7-C8-N9,115.6
C7-C8-O10,122.0
N9-C8-O10,122.3